Geometry (computed, isolated molecules, Å, at the energy minimum):

**COCC(=O)O/N=C/O, C4H7NO4**

Rotational constants (GHz): 6.542, 0.630, 0.598

16
C4H7NO4
H -2.106 -1.521 2.061
N 1.949 0.515 -0.971
O -0.164 -1.032 -1.099
H 2.657 2.314 -0.174
C -1.389 0.382 0.451
H -3.274 -2.216 0.917
C -2.332 -1.685 1.003
H 4.036 0.551 -1.888
O 0.786 0.845 -0.232
C -0.215 -0.067 -0.404
O 4.007 1.364 -1.369
C 2.807 1.435 -0.787
H -1.539 -2.277 0.547
H -1.043 0.461 1.489
H -1.682 1.379 0.123
O -2.499 -0.447 0.335

**COCC(=O)O/N=C\O, C4H7NO4**

Rotational constants (GHz): 4.648, 0.773, 0.694

16
C4H7NO4
H -1.513 -2.173 -1.098
H -0.515 -3.536 -1.641
C -0.386 0.300 -0.703
O -0.185 3.562 1.416
C 0.639 -0.776 -0.383
N 0.676 1.421 1.058
O 0.535 -1.860 -1.249
C -0.569 -2.697 -0.955
H 0.528 -1.068 0.666
O -0.343 1.440 0.061
H -0.505 -3.067 0.073
H 1.343 2.711 2.460
O -1.216 0.241 -1.557
C 0.638 2.548 1.661
H 1.633 -0.347 -0.493
H -0.759 3.301 0.683

**COCC(=O)O/N=C\[Si](C)(C)C, C7H15NO3Si**

Rotational constants (GHz): 1.971, 0.336, 0.323

27
C7H15NO3Si
C 1.359 2.461 -1.118
C 1.120 -1.012 0.654
H -0.174 3.322 -3.124
H -2.224 -1.254 2.858
H -0.821 -4.002 2.376
H 0.567 -4.088 1.296
H 1.520 3.084 -3.636
H -0.683 -0.518 3.293
H 1.883 1.753 -1.767
C 0.043 -3.448 2.007
H -1.898 -1.249 -0.726
H 0.881 4.724 -3.397
H 0.708 -3.270 2.853
H 2.090 -1.470 0.836
H -1.041 -2.766 -1.019
O -0.043 0.670 -0.169
Si -0.495 -1.847 1.214
N 1.252 0.107 0.052
H 1.937 2.542 -0.200
H -2.454 -2.745 0.034
O -1.055 2.431 -1.000
C -1.571 -2.180 -0.267
C -1.342 -0.752 2.457
O 1.269 3.729 -1.686
C 0.844 3.701 -3.036
C -0.011 1.894 -0.779
H -1.659 0.183 1.997

**COC/C=N/OC(=O)CB(O)O, C5H10BNO5**

Rotational constants (GHz): 2.591, 0.293, 0.289

22
C5H10BNO5
O 2.540 -1.240 -4.143
H 2.299 -2.536 -1.275
H -3.291 0.914 2.312
C -0.464 2.236 3.208
H 3.396 -1.643 -4.307
H -1.833 0.103 2.928
H -0.204 1.443 3.914
C -2.202 0.936 2.322
H 0.453 -0.021 -2.902
C -1.687 0.791 0.923
C 0.310 -1.116 -1.069
N -0.920 -0.190 0.661
H -1.957 1.529 0.172
O -1.838 2.180 2.875
O 0.752 -1.931 -0.304
H 0.173 2.140 2.326
B 2.055 -1.586 -2.920
C 0.619 -1.030 -2.532
O 2.775 -2.391 -2.105
H -0.119 -1.659 -3.041
O -0.564 -0.134 -0.714
H -0.293 3.203 3.670